# Calculated enthalpies of isomers of C15H14O3 (gas phase, 298.15 K, from a machine-learned potential, ±0.8 kcal/mol)

isomer	relative enthalpy (kcal/mol)
COC(=O)[C@H](Oc1ccccc1)c1ccccc1	2.3
COC(=O)COc1cccc(-c2ccccc2)c1	0.0